Calculated enthalpies of isomers (isolated molecules, 298.15 K)

C15H24FN3O4 (±1.4 kJ/mol):

isomer,enthalpy above the lowest of these (kJ/mol)
CC(=O)N[C@@H]1CO[C@H](C(N)=O)O[C@@H]1/C(F)=N/C1CCCCCC1,0
CC(=O)N[C@@H]1CO[C@@H](C(N)=O)O[C@H]1/C(F)=N/C1CCCCCC1,6
CC(=O)N[C@@H]1CO[C@@H](C(N)=O)O[C@@H]1/C(F)=N/C1CCCCCC1,13
CC(=O)N[C@@H]1CO[C@@H](C(N)=O)O[C@H]1/C(F)=N\C1CCCCCC1,27

C10H11N (±2 kJ/mol):

isomer,enthalpy above the lowest of these (kJ/mol)
N=C/C=C/Cc1ccccc1,0
C=CC(=C)c1ccc(N)cc1,1
C/C=C/C=C/c1ccncc1,6
C=Cc1cccc(C2CC2)n1,37
C=Cc1cc(C2CC2)ccn1,48
CC#Cc1cccnc1CC,54
C=Cc1ncccc1C1CC1,58
CC#Cc1cccc(CN)c1,65
C=C[C@@H]1C[C@H]1c1ccncc1,65
C#Cc1cccc(CCN)c1,77
C#CCc1cccc(CN)c1,92
C#CC[C@@H]1CCC=C1CC#N,141

C10H10O4S (±1 kJ/mol):

isomer,enthalpy above the lowest of these (kJ/mol)
O=C(O)C[C@@H](O)/C=C/C(=O)c1cccs1,0
O=C(O)C[C@@H](O)/C=C\C(=O)c1cccs1,10

C17H23NO5S (±4 kJ/mol):

isomer,enthalpy above the lowest of these (kJ/mol)
CO[C@@]1(C(C)=O)CCCC[C@@H]1CC(=O)c1ccccc1S(N)(=O)=O,0
CCOc1scc2c(O[C@@H](CNC(C)=O)OC)cc(O)c(CC)c12,37
CO[C@@H]1C[C@@]2(O)CCNCC[C@@H]2[C@H]1S(=O)(=O)c1cccc(C=O)c1,61